# Calculated bonds broken and formed (gas phase, 298.15 K, bond dissociation enthalpies in kJ/mol, ±3 kJ/mol)

C=C(C)NC(=O)Nc1ccc(Cl)cc1 + ammonia, N -> NC(=O)Nc1ccc(Cl)cc1 + C=C(C)N
Broken: C-N in C=C(C)NC(=O)Nc1ccc(Cl)cc1 334, N-H in ammonia, N 449
Formed: C-N in NC(=O)Nc1ccc(Cl)cc1 404, N-H in C=C(C)N 375
ΔH = 783 - 779 = 4 kJ/mol

O=C(OC[N+](=O)[O-])c1cccc(F)c1 + chloromethane, CCl -> nitromethane, C[N+](=O)[O-] + O=C(OCCl)c1cccc(F)c1
Broken: N-C in O=C(OC[N+](=O)[O-])c1cccc(F)c1 243, C-Cl in chloromethane, CCl 350
Formed: N-C in nitromethane, C[N+](=O)[O-] 253, C-Cl in O=C(OCCl)c1cccc(F)c1 343
ΔH = 593 - 596 = -3 kJ/mol